Enthalpies of isomers (calculated, isolated molecules, 298.15 K)

C6H12N4O2S (±0.6 kcal/mol):

isomer,ΔH relative to the lowest isomer listed (kcal/mol)
C[C@@](CCCO)(NO)c1nnns1,64.2
CC(C)(CS(N)(=O)=O)c1nc[nH]n1,0.0
CC(C)(C)NS(=O)(=O)c1cn[nH]n1,26.2

C13H25ClN2O2S (±0.8 kcal/mol):

isomer,ΔH relative to the lowest isomer listed (kcal/mol)
COC(=O)[C@@]1(N(C)CCl)CCNC[C@@H](S)[C@H]1C(C)C,0.0
C[C@@H](CCl)[C@@H]1CC[C@@]2(S(C)(=O)=O)CC[C@H](NN)[C@H]2C1,0.7

C12H11N3O3 (±0.3 kcal/mol):

isomer,ΔH relative to the lowest isomer listed (kcal/mol)
C#C[C@@]1(NC(=O)c2nnc(C#COC)o2)C[C@H]1C,0.0
C#C[C@@]1(NC(=O)c2nnc(C#COC)o2)C[C@@H]1C,0.6

C7H10N2O (±0.2 kcal/mol):

isomer,ΔH relative to the lowest isomer listed (kcal/mol)
C#CC/C=N/C(=O)CCN,0.0
C#CC/C=N\C(=O)CCN,0.7

C9H12BNO6 (±0.3 kcal/mol):

isomer,ΔH relative to the lowest isomer listed (kcal/mol)
O=[N+]([O-])c1ccc(C[C@@H](O)[C@@H](O)B(O)O)cc1,0.0
O=[N+]([O-])c1ccc(C[C@@H](O)[C@H](O)B(O)O)cc1,0.7

C8H13N5O5S (±0.8 kcal/mol):

isomer,ΔH relative to the lowest isomer listed (kcal/mol)
CC(C)(C)N(C(=O)O)S(=O)(=O)c1n[nH]c(C(N)=O)n1,0.0
COCOC(=O)n1cc(NS(=O)(=O)[C@@H]2CCN2)nn1,71.7